**Reaction thermochemistry (computed, gas phase, 298.15 K, ±0.8 kcal/mol)**

| reaction | type | reaction enthalpy (kcal/mol) |
| --- | --- | --- |
| CSN1CCC(C(N)=O)CC1 + water, O = CSN1CCC(C(=O)O)CC1 + ammonia, N | hydrolysis of the C(=O)-N bond | 0.4 |
| CSN1CCC(C(N)=O)CC1 + methane, C = CSN1CCC(C)CC1 + formamide, NC=O | exchange of groups with methane | 7.2 |
| Sc1nc2ccc(-c3ccccc3)cc2[nH]1 + chlorine, ClCl = Sc1nc2ccc(-c3ccc(Cl)cc3)cc2[nH]1 + hydrogen chloride, Cl | chlorination of the aromatic ring | -29.4 |
| Sc1nc2ccc(-c3ccccc3)cc2[nH]1 + nitric acid, O[N+](=O)[O-] = O=[N+]([O-])c1cc2nc(S)[nH]c2cc1-c1ccccc1 + water, O | nitration of the aromatic ring with nitric acid | -26.1 |